Heats of reaction, computed (isolated molecules, 298.15 K, ±0.5 to 1.1 kcal/mol):

| reaction | reaction enthalpy (kcal/mol) | ΔG (kcal/mol) |
| --- | --- | --- |
| SC1CCCCC1C1CC1 + [H][H] → CCCC1CCCCC1S | -35.0 | -27.9 |
| SC1CCCCC1C1CC1 + [H][H] → CC(C)C1CCCCC1S | -35.5 | -27.7 |
| SC1CCCCC1Cc1ccccc1 + ClCl → SC1CC(Cl)CCC1Cc1ccccc1 + Cl | -31.7 | -31.0 |
| SC1CCCCC1Cc1ccccc1 + O[N+](=O)[O-] → O=[N+]([O-])c1ccccc1CC1CCCCC1S + O | -28.3 | -26.4 |
| SC1CCCCC1Cl → SC1=CCCCC1 + Cl | 14.9 | 3.6 |
| SC1CCCCC1Cl + O → OC1CCCCC1S + Cl | 3.2 | 4.0 |
| SC1CCCCC1S + ClCl → SC1CCCC(Cl)C1S + Cl | -30.0 | -29.1 |
| SC1CCCCC1S + ClCl → SC1CCC(Cl)CC1S + Cl | -31.1 | -30.5 |
| c1ccc(C2CCCCC2C2CC2)cc1 + ClCl → ClC1CCC(C2CC2)C(c2ccccc2)C1 + Cl | -32.3 | -31.8 |
| c1ccc(C2CCCCC2C2CC2)cc1 + ClCl → ClC1(c2ccccc2)CCCCC1C1CC1 + Cl | -30.3 | -28.9 |
| c1ccc(C2CCCCC2c2ccccc2)cc1 + ClCl → ClC1CCCC(c2ccccc2)C1c1ccccc1 + Cl | -30.5 | -30.1 |
| c1ccc(C2CCCCC2c2ccccc2)cc1 + O[N+](=O)[O-] → O=[N+]([O-])c1ccc(C2CCCCC2c2ccccc2)cc1 + O | -31.6 | -30.4 |
| c1ccc(CC2CCCCC2C2CC2)cc1 + ClCl → Clc1ccccc1CC1CCCCC1C1CC1 + Cl | -30.4 | -29.4 |
| c1ccc(CC2CCCCC2C2CC2)cc1 + O[N+](=O)[O-] → O=[N+]([O-])c1ccccc1CC1CCCCC1C1CC1 + O | -27.9 | -25.9 |
| C#CC1CCN=N1 + C → C#C + CC1CCN=N1 | 3.3 | 3.3 |
| C#CC1CCN=N1 + ClCl → C#CC1CC(Cl)N=N1 + Cl | -28.1 | -27.5 |
| C1CC(C2CO2)N=N1 + ClCl → ClC1(C2CO2)CCN=N1 + Cl | -30.1 | -29.5 |
| C1CC(C2CO2)N=N1 + ClCl → ClC1CC(C2CO2)N=N1 + Cl | -28.3 | -27.8 |
| C=C(C)C1CCN=N1 + Cl → CC(CCl)C1CCN=N1 | -14.2 | -3.0 |
| C=C(C)C1CCN=N1 + O → CC(CO)C1CCN=N1 | -9.7 | 2.3 |
| C=CC1CCN=N1 + ClCl → C=CC1N=NCC1Cl + Cl | -28.0 | -27.2 |
| C=CC1CCN=N1 + Br → BrCCC1CCN=N1 | -18.5 | -7.6 |
| CC(=O)NC1CCN=N1 + O → CC(=O)O + NC1CCN=N1 | 2.8 | 1.1 |
| CC(=O)NC1CCN=N1 + C → CC + O=CNC1CCN=N1 | 9.1 | 8.9 |